Vibrations (computed, gas phase, harmonic)

FC(F)(F)OC1=NCCO1, C4H4F3NO2:

Harmonic vibrations (cm^-1): 53, 78, 85, 150, 252, 359, 373, 446, 556, 625, 702, 709, 736, 789, 854, 915, 948, 997, 1051, 1094, 1129, 1234, 1248, 1258, 1270, 1299, 1312, 1365, 1420, 1518, 1539, 1755, 3070, 3085, 3120, 3153
Zero-point energy: 58.0 kcal/mol
Entropy at 298.15 K (vibrations below 60 cm^-1 counted as 60): 388.9 J/(mol K)
Rotational constants (GHz): 3.364, 0.847, 0.775

O=C(NC1CCCCC1)[C@H]1CCC[C@](S)(C#C/C=N/O)CS1, C16H24N2O2S2:

Harmonic vibrations (cm^-1): 3, 15, 26, 27, 46, 61, 68, 78, 112, 114, 163, 173, 186, 200, 223, 232, 235, 254, 267, 284, 305, 330, 345, 372, 395, 402, 413, 429, 432, 446, 476, 481, 498, 500, 510, 530, 576, 590, 658, 677, 709, 738, 782, 791, 792, 822, 840, 855, 873, 883, 885, 907, 920, 935, 942, 963, 976, 989, 998, 1011, 1046, 1050, 1056, 1065, 1092, 1103, 1128, 1133, 1145, 1177, 1179, 1195, 1201, 1230, 1237, 1264, 1278, 1282, 1286, 1296, 1305, 1307, 1312, 1323, 1352, 1362, 1372, 1375, 1386, 1390, 1394, 1394, 1398, 1413, 1444, 1458, 1472, 1484, 1489, 1489, 1494, 1499, 1504, 1510, 1548, 1646, 1726, 2290, 2702, 3012, 3020, 3025, 3030, 3032, 3035, 3045, 3048, 3049, 3053, 3069, 3075, 3078, 3080, 3084, 3090, 3094, 3097, 3102, 3118, 3138, 3599, 3841
Zero-point energy: 241.4 kcal/mol
Entropy at 298.15 K (vibrations below 60 cm^-1 counted as 60): 672.0 J/(mol K)
Rotational constants (GHz): 0.420, 0.103, 0.096

O=C(NC1CCCCC1)[C@H]1CCC[C@@](S)(C#C/C=N/O)CS1, C16H24N2O2S2:

Harmonic vibrations (cm^-1): 11, 13, 22, 42, 47, 51, 73, 82, 121, 128, 147, 152, 200, 205, 217, 221, 233, 246, 276, 282, 308, 329, 345, 355, 381, 394, 403, 430, 434, 443, 453, 474, 488, 499, 500, 540, 561, 602, 662, 677, 731, 741, 768, 793, 798, 822, 841, 856, 880, 882, 887, 905, 926, 934, 940, 952, 988, 999, 1016, 1021, 1049, 1050, 1057, 1062, 1080, 1102, 1124, 1133, 1144, 1174, 1181, 1196, 1204, 1216, 1252, 1268, 1277, 1282, 1288, 1293, 1297, 1306, 1307, 1322, 1352, 1360, 1373, 1374, 1386, 1390, 1393, 1394, 1396, 1411, 1445, 1456, 1480, 1485, 1490, 1490, 1496, 1500, 1500, 1511, 1551, 1646, 1731, 2291, 2703, 3012, 3019, 3020, 3025, 3031, 3033, 3035, 3046, 3048, 3053, 3072, 3076, 3078, 3081, 3083, 3084, 3093, 3102, 3102, 3124, 3138, 3607, 3841
Zero-point energy: 241.3 kcal/mol
Entropy at 298.15 K (vibrations below 60 cm^-1 counted as 60): 673.4 J/(mol K)
Rotational constants (GHz): 0.296, 0.119, 0.093

O=C(NC1CCCCC1)[C@H]1CCC[C@@](S)(C#C/C=N\O)CS1, C16H24N2O2S2:

Harmonic vibrations (cm^-1): 11, 28, 39, 45, 54, 63, 84, 112, 117, 119, 142, 183, 189, 207, 213, 230, 231, 257, 272, 317, 334, 340, 352, 364, 372, 384, 426, 428, 433, 448, 457, 473, 506, 520, 560, 587, 604, 632, 644, 708, 725, 756, 792, 798, 802, 814, 841, 851, 863, 876, 881, 888, 910, 912, 941, 942, 947, 983, 1006, 1013, 1024, 1052, 1071, 1074, 1092, 1114, 1125, 1132, 1158, 1183, 1184, 1212, 1219, 1228, 1255, 1271, 1281, 1285, 1292, 1294, 1298, 1308, 1324, 1328, 1338, 1355, 1371, 1372, 1379, 1385, 1387, 1388, 1391, 1404, 1415, 1455, 1486, 1489, 1491, 1493, 1500, 1500, 1507, 1516, 1565, 1659, 1718, 2290, 2692, 3001, 3009, 3027, 3028, 3035, 3042, 3046, 3054, 3066, 3068, 3075, 3075, 3077, 3079, 3088, 3095, 3104, 3112, 3115, 3131, 3205, 3567, 3824
Zero-point energy: 242.0 kcal/mol
Entropy at 298.15 K (vibrations below 60 cm^-1 counted as 60): 661.6 J/(mol K)
Rotational constants (GHz): 0.322, 0.179, 0.139

CC(C)c1ccncc1N, C8H12N2:

Harmonic vibrations (cm^-1): 80, 118, 205, 224, 257, 282, 288, 308, 345, 398, 471, 495, 517, 593, 622, 669, 740, 774, 839, 853, 916, 922, 937, 973, 980, 1073, 1091, 1103, 1139, 1166, 1228, 1233, 1287, 1305, 1330, 1352, 1387, 1404, 1423, 1456, 1497, 1499, 1514, 1522, 1537, 1610, 1643, 1666, 2994, 3034, 3038, 3108, 3114, 3120, 3127, 3138, 3179, 3207, 3555, 3656
Zero-point energy: 119.4 kcal/mol
Entropy at 298.15 K (vibrations below 60 cm^-1 counted as 60): 396.2 J/(mol K)
Rotational constants (GHz): 2.120, 1.130, 0.815

CC(=O)NCOC(=O)CC(C)C, C8H15NO3:

Harmonic vibrations (cm^-1): 18, 29, 33, 56, 86, 91, 122, 187, 231, 233, 253, 305, 343, 366, 394, 421, 448, 511, 554, 614, 652, 698, 759, 841, 852, 886, 923, 938, 973, 984, 1007, 1018, 1060, 1113, 1126, 1156, 1174, 1202, 1237, 1269, 1297, 1330, 1339, 1378, 1382, 1405, 1410, 1426, 1441, 1477, 1479, 1486, 1492, 1496, 1501, 1512, 1515, 1544, 1768, 1780, 3026, 3029, 3053, 3057, 3058, 3099, 3104, 3111, 3114, 3115, 3119, 3136, 3160, 3196, 3649
Zero-point energy: 145.3 kcal/mol
Entropy at 298.15 K (vibrations below 60 cm^-1 counted as 60): 499.1 J/(mol K)
Rotational constants (GHz): 1.392, 0.523, 0.459